A relaxed molecule: calculated positions (Å); atoms in the order of the SMILES, hydrogens last

{"atoms": ["C", "Si", "C", "C", "C", "O", "C", "C", "N", "H", "H", "H", "H", "H", "H", "H", "H", "H", "H", "H", "H", "H", "H", "H"],
 "positions": [[2.185, -0.155, -0.882], [0.586, -1.099, -0.723], [-0.559, -0.691, -2.138], [0.903, -2.938, -0.64], [-0.252, -0.595, 0.892], [-0.45, 0.819, 0.872], [-1.069, 1.317, 1.992], [-1.44, 2.597, 2.03], [-1.175, 3.512, 1.004], [2.675, -0.367, -1.834], [2.88, -0.418, -0.083], [2.002, 0.918, -0.825], [-0.096, -0.925, -3.098], [-1.488, -1.257, -2.068], [-0.81, 0.369, -2.134], [-0.027, -3.496, -0.517], [1.559, -3.19, 0.194], [1.382, -3.291, -1.555], [0.366, -0.871, 1.756], [-1.215, -1.107, 1.008], [-1.205, 0.641, 2.824], [-1.901, 2.988, 2.923], [-0.941, 3.054, 0.136], [-1.91, 4.185, 0.866]]}

SMILES: C[Si](C)(C)CO/C=C\N